## Calculated bonds broken and formed (isolated molecules, 298.15 K, bond dissociation enthalpies in kcal/mol, ±0.5 kcal/mol)

N#Cc1nncnc1F + CCl (chloromethane) → CC#N (acetonitrile) + Fc1ncnnc1Cl: ΔH -6.9 kcal/mol
  broken: C-C in N#Cc1nncnc1F 122.7, C-Cl in CCl (chloromethane) 83.6
  formed: C-C in CC#N (acetonitrile) 122.3, C-Cl in Fc1ncnnc1Cl 90.9